Calculated positions (Å) and forces (eV/Å, ±0.009), distorted molecules. Atoms in the order of the SMILES, hydrogens last

## CC(C)(C)/C=C\OC[N+](=O)[O-]

Energy above the relaxed shape: 0.58 eV

24
positions, forces
C -0.44 -2.20 0.56 0.95 0.94 2.42
C -0.76 -0.74 0.89 -0.57 1.10 -1.42
C -1.64 -0.17 -0.27 0.16 0.30 1.93
C -1.52 -0.59 2.22 3.24 0.29 0.48
C 0.53 0.00 0.99 1.92 0.49 0.67
C 1.14 0.96 0.28 -0.13 -0.38 1.22
O 0.55 1.69 -0.74 -1.69 -1.28 1.69
C 1.37 2.07 -1.66 1.37 1.55 -2.99
N 1.81 0.97 -2.67 -2.79 -2.09 2.10
O 2.60 1.27 -3.49 1.77 0.88 -1.68
O 1.27 -0.14 -2.53 0.56 1.12 -0.12
H -1.33 -2.74 0.52 -1.34 -1.01 -0.18
H 0.11 -2.29 -0.33 0.58 -0.04 -1.22
H 0.18 -2.60 1.38 -0.33 -0.02 -0.47
H -1.17 -0.26 -1.20 0.79 -0.18 -1.24
H -1.85 0.89 -0.10 -0.09 -0.17 0.01
H -2.55 -0.73 -0.30 -0.70 -0.26 -0.02
H -2.38 -1.15 2.13 -2.06 -1.01 0.23
H -0.86 -1.01 3.04 -0.97 0.46 -0.79
H -1.71 0.47 2.45 -0.15 -0.30 -0.12
H 1.16 -0.34 1.86 -0.52 0.27 -0.86
H 2.15 1.36 0.57 -0.80 -0.43 -0.25
H 2.33 2.43 -1.33 0.56 0.27 0.32
H 0.90 2.84 -2.31 0.26 -0.49 0.30

## COC[C@@H](COc1ccccc1)OC(C)=O

Energy above the relaxed shape: 2.01 eV

32
positions, forces
C -2.62 1.72 -3.21 -2.27 -2.30 -0.26
O -2.00 0.85 -2.31 0.69 -0.55 -1.41
C -2.02 1.35 -1.04 -0.07 -0.24 1.24
C -1.34 0.34 -0.13 -0.54 -0.13 1.24
C 0.13 0.17 -0.44 -0.88 0.44 -1.23
O 0.56 -0.93 0.33 2.42 0.68 -0.72
C 1.95 -1.19 0.13 -6.57 -5.47 7.71
C 2.75 -0.71 -0.68 3.60 4.35 -5.92
C 4.05 -1.19 -0.78 3.71 2.12 -2.73
C 4.56 -2.14 0.01 -1.53 -2.12 2.11
C 3.61 -2.77 0.97 2.29 2.81 -2.84
C 2.38 -2.26 1.03 -2.61 -0.34 0.34
O -1.39 0.84 1.22 -0.85 0.37 1.59
C -2.52 0.52 2.02 0.82 -0.22 -2.69
C -2.38 1.08 3.42 2.46 -1.30 0.05
O -3.42 -0.11 1.50 0.49 0.72 1.54
H -2.59 1.23 -4.18 0.18 0.31 -0.01
H -3.69 1.79 -2.92 0.33 0.18 -0.20
H -2.23 2.68 -3.22 1.13 1.80 -0.03
H -1.54 2.32 -1.00 0.42 0.43 0.21
H -3.04 1.47 -0.71 -0.51 0.15 0.33
H -1.90 -0.62 -0.12 0.61 0.57 -0.45
H 0.11 -0.11 -1.54 0.58 0.52 1.05
H 0.70 1.15 -0.24 -0.74 -1.60 -0.25
H 2.42 0.09 -1.34 0.30 -0.14 -0.06
H 4.81 -0.65 -1.55 -2.05 -1.28 1.76
H 5.57 -2.52 -0.02 0.13 0.22 -0.22
H 3.94 -3.48 1.62 0.68 -1.90 1.44
H 1.66 -2.80 1.70 0.48 1.20 -0.81
H -2.11 2.14 3.43 -0.27 -0.03 -0.26
H -1.44 0.56 3.91 -1.92 0.81 -0.92
H -3.26 0.87 3.98 -0.51 -0.07 0.39

## C1=C(C2CC2)C[C@@H]1Oc1ccccc1

Energy above the relaxed shape: 0.33 eV

28
positions, forces
C -0.77 -1.69 -0.26 0.03 0.02 -0.01
C -1.26 -1.27 0.92 -0.14 0.14 -0.30
C -2.27 -1.77 1.85 0.21 0.78 -0.93
C -1.88 -2.95 2.63 -2.24 0.13 5.34
C -2.90 -3.11 1.61 -0.39 -0.37 -1.32
C -0.31 -0.09 1.02 -0.02 -0.01 0.00
C 0.29 -0.63 -0.31 0.02 -0.04 0.01
O 0.17 0.21 -1.44 -0.01 -0.01 0.01
C 1.02 1.27 -1.52 0.03 0.02 0.01
C 0.90 2.06 -2.67 -0.04 -0.03 -0.03
C 1.72 3.16 -2.84 0.03 0.01 0.01
C 2.67 3.49 -1.88 0.01 0.03 -0.01
C 2.78 2.71 -0.74 0.00 0.01 -0.02
C 1.96 1.60 -0.55 -0.03 -0.02 -0.02
H -1.00 -2.51 -0.93 -0.01 0.02 0.01
H -2.89 -1.01 2.31 0.10 -0.08 0.16
H -2.30 -2.95 3.74 0.98 -0.05 -2.34
H -0.93 -3.37 2.61 1.53 -0.60 -0.56
H -2.57 -3.66 0.74 -0.19 0.12 -0.22
H -3.94 -3.23 1.86 0.10 -0.09 0.16
H 0.35 -0.07 1.89 0.02 0.01 0.02
H -0.78 0.89 0.90 0.00 0.00 0.00
H 1.32 -0.98 -0.22 0.01 0.00 -0.01
H 0.15 1.79 -3.41 0.01 0.00 0.02
H 1.61 3.77 -3.74 0.00 0.00 0.00
H 3.31 4.35 -2.02 -0.02 -0.02 0.01
H 3.52 2.96 0.01 0.01 0.00 0.01
H 2.06 1.01 0.35 0.00 0.00 0.01

## O=C1[C@@H](F)CC[C@@H]1Br

Energy above the relaxed shape: 1.29 eV

14
positions, forces
O 1.63 -1.45 1.31 11.78 -9.90 9.36
C 0.94 -0.87 0.76 -13.48 11.41 -10.65
C -0.33 0.00 1.28 0.46 -0.63 0.48
F 0.24 1.05 1.99 0.03 0.10 0.05
C -1.08 0.54 0.08 0.36 -0.31 0.14
C 0.00 0.70 -0.99 0.22 -0.29 0.32
C 0.88 -0.52 -0.81 0.68 -0.50 0.36
Br 0.06 -2.09 -1.65 0.02 0.01 0.04
H -0.92 -0.60 1.98 -0.15 0.08 0.06
H -1.82 -0.20 -0.24 0.01 0.00 0.00
H -1.60 1.46 0.33 0.03 0.00 0.04
H 0.61 1.58 -0.77 0.01 0.01 0.00
H -0.39 0.80 -2.00 0.02 -0.05 0.02
H 1.89 -0.47 -1.21 0.01 0.07 -0.21

## N#Cc1ccc(C[C@@](N)(C#N)CCl)cc1

Energy above the relaxed shape: 0.74 eV

25
positions, forces
N 3.98 0.94 -3.98 0.31 0.32 -0.41
C 3.23 0.67 -3.15 0.28 -0.37 -0.39
C 2.37 0.23 -2.13 -1.10 1.12 3.32
C 2.53 0.84 -0.79 -1.62 -2.40 -1.45
C 1.66 0.43 0.26 1.38 0.19 -3.90
C 0.65 -0.46 -0.05 -1.41 -1.22 1.50
C -0.33 -0.88 1.04 1.80 3.26 2.09
C -1.59 0.03 1.12 0.39 -0.31 0.10
N -1.18 1.40 1.31 -0.09 0.97 -0.60
C -2.34 -0.24 -0.13 0.96 0.84 2.77
N -2.92 -0.42 -1.09 -1.39 -0.54 -2.53
C -2.39 -0.38 2.36 0.52 -0.80 0.08
Cl -3.87 0.54 2.52 -0.64 0.31 0.00
C 0.48 -1.07 -1.28 2.36 2.26 -0.96
C 1.31 -0.67 -2.34 0.70 0.57 1.84
H 3.33 1.52 -0.66 0.66 0.65 0.29
H 1.85 0.85 1.19 -0.11 0.60 2.00
H -0.58 -1.86 1.00 -0.90 -2.64 -0.55
H 0.16 -0.76 2.06 -0.39 -0.01 -1.14
H -0.69 1.75 0.49 -0.03 -0.22 0.26
H -1.99 2.03 1.42 0.32 -0.62 0.04
H -2.64 -1.44 2.26 -0.05 0.28 0.25
H -1.82 -0.20 3.29 -0.11 -0.18 -0.81
H -0.29 -1.72 -1.49 -1.46 -1.25 -0.09
H 1.21 -1.06 -3.29 -0.37 -0.83 -1.71

## CC#CCC(=N)c1ccc([N+](=O)[O-])cc1

Energy above the relaxed shape: 1.83 eV

25
positions, forces
C 0.45 -0.26 5.57 -2.65 6.80 -2.68
C 0.59 -0.28 4.10 -0.03 0.05 2.01
C 0.67 -0.38 2.92 0.41 0.08 -2.54
C 0.80 -0.43 1.46 2.29 -1.73 0.04
C -0.25 0.20 0.70 -1.83 -0.09 -2.24
N -1.25 0.78 1.22 -0.75 0.57 0.59
C -0.28 0.08 -0.85 0.28 1.14 3.42
C -1.45 0.71 -1.42 5.79 -3.05 -4.62
C -1.36 0.69 -2.82 -0.58 0.23 -1.50
C -0.20 0.15 -3.56 -3.80 1.05 1.99
N -0.29 0.10 -5.01 1.40 0.41 0.51
O 0.68 -0.34 -5.58 0.99 -0.82 -0.52
O -1.24 0.57 -5.58 -1.71 0.49 -0.27
C 0.82 -0.42 -2.88 0.47 -0.33 1.08
C 0.85 -0.45 -1.48 -5.04 2.38 -3.06
H 0.48 -1.15 5.90 0.13 -5.84 2.51
H -0.60 0.23 5.78 2.12 -1.05 -0.12
H 1.20 0.38 6.02 0.22 0.09 0.15
H 0.86 -1.50 1.10 0.07 1.06 0.54
H 1.75 0.04 1.08 -0.42 -0.45 0.71
H -1.18 0.75 2.23 -0.01 0.11 0.05
H -2.17 1.12 -0.88 -2.82 1.42 2.09
H -2.21 1.05 -3.46 1.11 -0.29 0.77
H 1.57 -0.90 -3.41 1.39 -0.60 -0.99
H 1.60 -0.88 -1.00 2.98 -1.63 2.07